Vibrations of C=C(/C=C\C1CC1)NC(C)=O, C9H13NO (computed, gas phase, harmonic)

Harmonic vibrations (cm^-1): 20, 50, 54, 59, 102, 156, 191, 251, 282, 350, 401, 406, 443, 558, 612, 634, 634, 700, 742, 776, 785, 834, 852, 884, 896, 928, 968, 980, 988, 994, 1050, 1055, 1057, 1083, 1147, 1151, 1209, 1225, 1270, 1283, 1327, 1357, 1404, 1419, 1461, 1474, 1478, 1497, 1511, 1563, 1648, 1700, 1763, 3051, 3125, 3140, 3145, 3148, 3164, 3175, 3179, 3183, 3230, 3245, 3298, 3633
Zero-point energy: 127.8 kcal/mol
Entropy at 298.15 K (vibrations below 60 cm^-1 counted as 60): 457.8 J/(mol K)
Rotational constants (GHz): 1.623, 0.718, 0.524